Heats of reaction, computed (gas phase, 298.15 K, ±0.6 kcal/mol)

reaction: type | ΔH (kcal/mol)
- C=CC=CS + [H][H] (hydrogen) → C=CCCS: hydrogenation of the C=C bond | -24.2
- C=CC=CS + C=C (ethylene) → SC1C=CCCC1: Diels-Alder reaction with ethylene | -39.5
- C=CC=CS + C=CC=C (1,3-butadiene) → SC=CC1CC=CCC1: Diels-Alder reaction with 1,3-butadiene | -35.6
- C=CC=CS + Cl (hydrogen chloride) → CC(Cl)C=CS: addition of hydrogen chloride to the C=C bond | -12.6
- C=CC=CS + C (methane) → C=CC (propene) + C=CS: exchange of groups with methane | 8.5
- C=CC=CS + Br (hydrogen bromide) → CC(Br)C=CS: addition of hydrogen bromide to the C=C bond | -14.9
- C=CC=CS + Cl (hydrogen chloride) → C=CC(Cl)CS: addition of hydrogen chloride to the C=C bond | -10.4
- C=CC=CS + BrBr (bromine) → SC=CC(Br)CBr: addition of bromine to the C=C bond | -24.9
- COC(C)COC(C)=O + O (water) → CC(=O)O (acetic acid) + COC(C)CO: hydrolysis of the C(=O)-O bond | 2.3
- COC(C)COC(C)=O + ClCl (chlorine) → COC(CCl)COC(C)=O + Cl (hydrogen chloride): chlorination of a saturated carbon | -26.6
- COC(C)COC(C)=O + ClCl (chlorine) → COC(C)C(Cl)OC(C)=O + Cl (hydrogen chloride): chlorination of a saturated carbon | -28.0
- COC(C)COC(C)=O + C (methane) → CCOC + CCOC(C)=O (ethyl acetate): exchange of groups with methane | 4.7
- OCC1C=CCOO1 + C (methane) → CC1C=CCOO1 + CO (methanol): exchange of groups with methane | 6.4
- OCC1C=CCOO1 + ClCl (chlorine) → OCC1C=CC(Cl)OO1 + Cl (hydrogen chloride): chlorination of a saturated carbon | -30.8
- OCC1C=CCOO1 → O=CC1C=CCOO1 + [H][H] (hydrogen): loss of hydrogen from the alcohol | 20.9
- OCC1C=CCOO1 + O (water) → OCC1CC(O)COO1: addition of water to the C=C bond | -10.3
- OCC1C=CCOO1 → C=C1C=CCOO1 + O (water): loss of water | 5.4
- OCC1C=CCOO1 + Br (hydrogen bromide) → OCC1OOCCC1Br: addition of hydrogen bromide to the C=C bond | -17.4
- OCC1C=CCOO1 + BrBr (bromine) → OCC1OOCC(Br)C1Br: addition of bromine to the C=C bond | -27.1
- OCC1C=CCOO1 + Cl (hydrogen chloride) → OCC1CC(Cl)COO1: addition of hydrogen chloride to the C=C bond | -15.8
- COC(=O)COO + C (methane) → CCOO + COC=O (methyl formate): exchange of groups with methane | 8.1
- COC(=O)COO + ClCl (chlorine) → O=C(COO)OCCl + Cl (hydrogen chloride): chlorination of a saturated carbon | -25.8
- COC(=O)COO + C (methane) → COC(C)=O (methyl acetate) + COO (methyl hydroperoxide): exchange of groups with methane | 4.0
- COC(=O)COO + ClCl (chlorine) → COC(=O)C(Cl)OO + Cl (hydrogen chloride): chlorination of a saturated carbon | -26.2
- COC(=O)COO + [H][H] (hydrogen) → COC(=O)CO + O (water): reduction of the hydroperoxide with hydrogen | -76.5
- COC(=O)COO + O (water) → CO (methanol) + O=C(O)COO: hydrolysis of the C(=O)-O bond | 5.3
- COC(=O)COO → COC(=O)C=O + O (water): loss of water from the hydroperoxide | -50.6
- COC(=O)COO + CSC (dimethyl sulfide) → COC(=O)CO + CS(C)=O (dimethyl sulfoxide): oxidation of dimethyl sulfide by the hydroperoxide | -46.0
- NCc1nc(C=O)co1 + NO (hydroxylamine) → NCc1nc(C=NO)co1 + O (water): oxime formation | -13.4
- NCc1nc(C=O)co1 + C (methane) → CN (methylamine) + Cc1nc(C=O)co1: exchange of groups with methane | 3.3
- NCc1nc(C=O)co1 + ClCl (chlorine) → NCc1nc(C=O)c(Cl)o1 + Cl (hydrogen chloride): chlorination of the aromatic ring | -24.7
- NCc1nc(C=O)co1 + ClCl (chlorine) → NC(Cl)c1nc(C=O)co1 + Cl (hydrogen chloride): chlorination of a saturated carbon | -30.6
- NCc1nc(C=O)co1 + CN (methylamine) → CN=Cc1coc(CN)n1 + O (water): imine formation with methylamine | -6.0
- NCc1nc(C=O)co1 + O[N+](=O)[O-] (nitric acid) → NCc1nc(C=O)c([N+](=O)[O-])o1 + O (water): nitration of the aromatic ring with nitric acid | -18.5
- NCc1nc(C=O)co1 + O (water) → NCc1nc(C(O)O)co1: hydration of the carbonyl group | -4.7
- NCc1nc(C=O)co1 + OO (hydrogen peroxide) → NCc1nc(C(=O)O)co1 + O (water): oxidation of the C(=O)-H group with hydrogen peroxide | -86.6
- C=CNc1ccncn1 + [H][H] (hydrogen) → CCNc1ccncn1: hydrogenation of the C=C bond | -26.8
- C=CNc1ccncn1 + Br (hydrogen bromide) → BrCCNc1ccncn1: addition of hydrogen bromide to the C=C bond | -14.3
- C=CNc1ccncn1 + O[N+](=O)[O-] (nitric acid) → C=CNc1ccnc([N+](=O)[O-])n1 + O (water): nitration of the aromatic ring with nitric acid | -25.8
- C=CNc1ccncn1 + O (water) → CC(O)Nc1ccncn1: addition of water to the C=C bond | -15.4
- C=CNc1ccncn1 + Cl (hydrogen chloride) → ClCCNc1ccncn1: addition of hydrogen chloride to the C=C bond | -12.1
- C=CNc1ccncn1 + O (water) → OCCNc1ccncn1: addition of water to the C=C bond | -6.5
- C=CNc1ccncn1 + ClCl (chlorine) → C=CNc1ncncc1Cl + Cl (hydrogen chloride): chlorination of the aromatic ring | -29.3
- C=CNc1ccncn1 + Cl (hydrogen chloride) → CC(Cl)Nc1ccncn1: addition of hydrogen chloride to the C=C bond | -15.5